Conformers (calculated, gas phase, atoms numbered as in the SMILES, hydrogens last, machine-learned potential, ±0.4 kJ/mol):

C#CC[C@H]1CC[C@H](COC)C1=O:

conformer: shape | energy above the lowest (kJ/mol)
1: C2-C3-C4-C5 64°; C6-C7-C8-O9 -56°; C7-C8-O9-C10 -173° | 0.0
2: C2-C3-C4-C5 -55°; C6-C7-C8-O9 -54°; C7-C8-O9-C10 -173° | 0.4
3: C2-C3-C4-C5 -55°; C6-C7-C8-O9 64°; C7-C8-O9-C10 179° | 2.8
4: C2-C3-C4-C5 65°; C6-C7-C8-O9 65°; C7-C8-O9-C10 -179° | 3.0

C#CC[C@H]1CC[C@@H](COC)C1=O:

1: C2-C3-C4-C5 64°; C6-C7-C8-O9 55°; C7-C8-O9-C10 175° | 0.0
2: C2-C3-C4-C5 64°; C6-C7-C8-O9 56°; C7-C8-O9-C10 173° | 1.3
3: C2-C3-C4-C5 -55°; C6-C7-C8-O9 -66°; C7-C8-O9-C10 180° | 3.7
4: C2-C3-C4-C5 -52°; C6-C7-C8-O9 51°; C7-C8-O9-C10 172° | 4.5
5: C2-C3-C4-C5 64°; C6-C7-C8-O9 -67°; C7-C8-O9-C10 179° | 4.7